Calculated dissociation curves of FC(F)CCBr and CC(N)=O (acetamide), C···O (gas phase, molecules kept rigid in the shapes that they have in contact, zero with the same shapes far apart, machine-learned potential, ±0.1 kcal/mol):

distance (Å): interaction energy (kcal/mol)
2.67: -3.3
2.87: -6.5
3.07: -7.2
3.27: -6.8
3.47: -6.0
3.77: -4.7
4.07: -3.6
4.57: -2.4
5.07: -1.6
6.07: -0.8
7.07: -0.4
9.07: -0.2